# Proton affinities, computed (isolated molecules, 298.15 K, from a machine-learned potential, ±2 kJ/mol)

## CCC=CC(=O)CC#N

ion formed: atom | proton affinity (kJ/mol)
- CCC=CC(=[OH+])CC#N: O | 823
- CCC=CC(=O)CC#[NH+]: N | 806

## C#Cc1cccc(C(=O)NCF)c1

- C#Cc1cccc(C(=[OH+])NCF)c1: O | 870

## COc1ccc(CC(O)[Si](C)(C)C)cc1

- COc1ccc(CC([OH2+])[Si](C)(C)C)cc1: O | 856
- C[OH+]c1ccc(CC(O)[Si](C)(C)C)cc1: O | 799